# Enthalpies of isomers (calculated, gas phase, 298.15 K, machine-learned potential, ±0.01 eV)

## C7H12N2O4

isomer	relative enthalpy (eV)
CO[C@H]1CCC[C@@H]([N+](=O)[O-])N1C=O	0.000
CO[C@H]1CCC[C@H]([N+](=O)[O-])N1C=O	0.176

## C6H11NO3S

isomer	relative enthalpy (eV)
COC[C@H]1C(=O)N[C@@H]1[S@](C)=O	0.000
COC[C@H]1C(=O)N[C@@H]1[S@@](C)=O	0.012
COC[C@H]1C(=O)N[C@H]1[S@@](C)=O	0.032
COC[C@H]1C(=O)N[C@H]1[S@](C)=O	0.115